Computed conformers (gas phase, atoms numbered as in the SMILES, hydrogens last, from a machine-learned potential, ±0.004 eV)

OC[C@@H]1CC[C@H](C2CC2)CC1:

conformer: shape | relative energy (eV)
1: H12-O1-C2-C3 -178°; O1-C2-C3-C4 -175°; C5-C6-C7-C8 153°; C2 on C3 axial; C7 on C6 equatorial | 0.000
2: H12-O1-C2-C3 61°; O1-C2-C3-C4 -178°; C5-C6-C7-C8 -80°; C2 on C3 axial; C7 on C6 equatorial | 0.067
3: H12-O1-C2-C3 -67°; O1-C2-C3-C4 -173°; C5-C6-C7-C8 27°; C2 on C3 axial; C7 on C6 equatorial | 0.081
4: H12-O1-C2-C3 -72°; O1-C2-C3-C4 65°; C5-C6-C7-C8 -77°; C2 on C3 axial; C7 on C6 equatorial | 0.159
5: H12-O1-C2-C3 178°; O1-C2-C3-C4 -66°; C5-C6-C7-C8 81° | 0.188

OC[C@@H]1CC[C@H](C2CCC2)CC1:

1: H13-O1-C2-C3 -63°; O1-C2-C3-C4 -60°; C5-C6-C7-C8 169°; C2 on C3 equatorial; C7 on C6 axial | 0.000
2: H13-O1-C2-C3 -180°; O1-C2-C3-C4 62°; C5-C6-C7-C8 170°; C2 on C3 equatorial; C7 on C6 axial | 0.007
3: H13-O1-C2-C3 67°; O1-C2-C3-C4 -63°; C5-C6-C7-C8 80°; C2 on C3 equatorial; C7 on C6 axial | 0.146
4: H13-O1-C2-C3 180°; O1-C2-C3-C4 -62°; C5-C6-C7-C8 -98°; C2 on C3 equatorial; C7 on C6 axial | 0.147
5: H13-O1-C2-C3 -67°; O1-C2-C3-C4 63°; C5-C6-C7-C8 -86°; C2 on C3 equatorial; C7 on C6 axial | 0.162

OC[C@@H]1CC[C@@H](C2CCC2)CC1:

1: H13-O1-C2-C3 -66°; O1-C2-C3-C4 -174°; C5-C6-C7-C8 -171°; C2 on C3 equatorial; C7 on C6 equatorial | 0.000
2: H13-O1-C2-C3 179°; O1-C2-C3-C4 -62°; C5-C6-C7-C8 -171°; C2 on C3 equatorial; C7 on C6 equatorial | 0.000
3: H13-O1-C2-C3 67°; O1-C2-C3-C4 -63°; C5-C6-C7-C8 67°; C2 on C3 equatorial; C7 on C6 equatorial | 0.070
4: H13-O1-C2-C3 -179°; O1-C2-C3-C4 -175°; C5-C6-C7-C8 -52°; C2 on C3 equatorial; C7 on C6 equatorial | 0.070
5: H13-O1-C2-C3 -180°; O1-C2-C3-C4 62°; C5-C6-C7-C8 -52°; C2 on C3 equatorial; C7 on C6 equatorial | 0.086

OC[C@@H]1CC[C@H]([C@H]2CO2)CC1:

1: H12-O1-C2-C3 179°; O1-C2-C3-C4 -60°; C5-C6-C7-C8 93°; C2 on C3 axial; C7 on C6 equatorial | 0.000
2: H12-O1-C2-C3 -67°; O1-C2-C3-C4 -60°; C5-C6-C7-C8 95°; C2 on C3 equatorial; C7 on C6 axial | 0.004
3: H12-O1-C2-C3 -179°; O1-C2-C3-C4 -174°; C5-C6-C7-C8 94°; C2 on C3 equatorial; C7 on C6 axial | 0.004
4: H12-O1-C2-C3 -180°; O1-C2-C3-C4 -175°; C5-C6-C7-C8 -26°; C2 on C3 axial; C7 on C6 equatorial | 0.040
5: H12-O1-C2-C3 -72°; O1-C2-C3-C4 -174°; C5-C6-C7-C8 -143°; C2 on C3 axial; C7 on C6 equatorial | 0.045